Computed conformers of CO/C(CCC(C)=O)=N\CSC (gas phase, atoms numbered as in the SMILES, hydrogens last, from a machine-learned potential, ±0.4 kJ/mol):

conformer: shape | relative energy (kJ/mol)
1: C1-O2-C3-C4 -10°; O2-C3-C4-C5 171°; C3-C4-C5-C6 -64°; C4-C5-C6-C7 149°; C3-N9-C10-S11 -111° | 0.00
2: C1-O2-C3-C4 -5°; O2-C3-C4-C5 178°; C3-C4-C5-C6 -67°; C4-C5-C6-C7 147°; C3-N9-C10-S11 86° | 5.08
3: C1-O2-C3-C4 2°; O2-C3-C4-C5 -178°; C3-C4-C5-C6 -179°; C4-C5-C6-C7 -177°; C3-N9-C10-S11 86° | 10.42